**Enthalpies of homolysis (calculated, gas phase, 298.15 K, from a machine-learned potential, ±2 kJ/mol)**

C=CCN(C)C(=O)CCc1ccccc1

bond: radicals formed | enthalpy of homolysis (kJ/mol)
- C-C: [CH]=C + [CH2]N(C)C(=O)CCc1ccccc1 | 391.2
- C-N: [CH2]C=C + C[N]C(=O)CCc1ccccc1 | 313.4
- C-N: C=CC[N]C(=O)CCc1ccccc1 + [CH3] | 370.6
- C-N: C=CC[N]C + O=[C]CCc1ccccc1 | 384.6
- C-C: C=CCN(C)[C]=O + [CH2]Cc1ccccc1 | 364.2
- C-C: [CH2]C(=O)N(C)CC=C + [CH2]c1ccccc1 | 314.5
- C-C: [CH2]CC(=O)N(C)CC=C + [c]1ccccc1 | 433.3
- C-H: [CH]=CCN(C)C(=O)CCc1ccccc1 + [H] | 465.0
- C-H: C=[C]CN(C)C(=O)CCc1ccccc1 + [H] | 454.8
- C-H: C=C[CH]N(C)C(=O)CCc1ccccc1 + [H] | 346.9
- C-H: [CH2]N(CC=C)C(=O)CCc1ccccc1 + [H] | 390.0
- C-H: C=CCN(C)C(=O)[CH]Cc1ccccc1 + [H] | 396.7
- C-H: C=CCN(C)C(=O)C[CH]c1ccccc1 + [H] | 371.1
- C-H: C=CCN(C)C(=O)CCc1[c]cccc1 + [H] | 465.4
- C-H: C=CCN(C)C(=O)CCc1c[c]ccc1 + [H] | 470.4
- C-H: C=CCN(C)C(=O)CCc1cc[c]cc1 + [H] | 467.3

C=CCN(C)C(=O)CF

- C-C: [CH]=C + [CH2]N(C)C(=O)CF | 391.7
- C-N: [CH2]C=C + C[N]C(=O)CF | 317.2
- C-N: C=CC[N]C(=O)CF + [CH3] | 379.2
- C-N: C=CC[N]C + O=[C]CF | 383.8
- C-C: C=CCN(C)[C]=O + [CH2]F | 350.8
- C-F: [CH2]C(=O)N(C)CC=C + [F] | 441.5
- C-H: [CH]=CCN(C)C(=O)CF + [H] | 464.7
- C-H: C=[C]CN(C)C(=O)CF + [H] | 457.9
- C-H: C=C[CH]N(C)C(=O)CF + [H] | 350.9
- C-H: [CH2]N(CC=C)C(=O)CF + [H] | 392.1
- C-H: C=CCN(C)C(=O)[CH]F + [H] | 396.7

C=CCN(C)C(=O)COC(C)=O

- C-C: [CH]=C + [CH2]N(C)C(=O)COC(C)=O | 389.6
- C-N: [CH2]C=C + C[N]C(=O)COC(C)=O | 313.2
- C-N: C=CC[N]C(=O)COC(C)=O + [CH3] | 373.7
- C-N: C=CC[N]C + CC(=O)OC[C]=O | 385.0
- C-C: C=CCN(C)[C]=O + [CH2]OC(C)=O | 349.1
- C-O: [CH2]C(=O)N(C)CC=C + CC([O])=O | 350.1
- C-O: C=CCN(C)C(=O)C[O] + C[C]=O | 417.3
- C-C: C=CCN(C)C(=O)CO[C]=O + [CH3] | 401.8
- C-H: [CH]=CCN(C)C(=O)COC(C)=O + [H] | 466.9
- C-H: C=[C]CN(C)C(=O)COC(C)=O + [H] | 452.7
- C-H: C=C[CH]N(C)C(=O)COC(C)=O + [H] | 346.7
- C-H: [CH2]N(CC=C)C(=O)COC(C)=O + [H] | 389.6
- C-H: C=CCN(C)C(=O)[CH]OC(C)=O + [H] | 394.7
- C-H: [CH2]C(=O)OCC(=O)N(C)CC=C + [H] | 414.0

C=CCN(C)C(=O)CSC

- C-C: [CH]=C + [CH2]N(C)C(=O)CSC | 394.1
- C-N: [CH2]C=C + C[N]C(=O)CSC | 316.8
- C-N: C=CC[N]C(=O)CSC + [CH3] | 377.0
- C-N: C=CC[N]C + CSC[C]=O | 387.3
- C-C: C=CCN(C)[C]=O + [CH2]SC | 329.5
- C-S: [CH2]C(=O)N(C)CC=C + C[S] | 294.7
- C-S: C=CCN(C)C(=O)C[S] + [CH3] | 315.4
- C-H: [CH]=CCN(C)C(=O)CSC + [H] | 467.9
- C-H: C=[C]CN(C)C(=O)CSC + [H] | 455.8
- C-H: C=C[CH]N(C)C(=O)CSC + [H] | 346.9
- C-H: [CH2]N(CC=C)C(=O)CSC + [H] | 393.6
- C-H: C=CCN(C)C(=O)[CH]SC + [H] | 372.1
- C-H: [CH2]SCC(=O)N(C)CC=C + [H] | 399.7

C=CCN(C)C(=O)Cc1ccccc1

- C-C: [CH]=C + [CH2]N(C)C(=O)Cc1ccccc1 | 391.2
- C-N: [CH2]C=C + C[N]C(=O)Cc1ccccc1 | 316.4
- C-N: C=CC[N]C(=O)Cc1ccccc1 + [CH3] | 375.6
- C-N: C=CC[N]C + O=[C]Cc1ccccc1 | 387.4
- C-C: C=CCN(C)[C]=O + [CH2]c1ccccc1 | 310.0
- C-C: [CH2]C(=O)N(C)CC=C + [c]1ccccc1 | 418.3
- C-H: [CH]=CCN(C)C(=O)Cc1ccccc1 + [H] | 467.0
- C-H: C=[C]CN(C)C(=O)Cc1ccccc1 + [H] | 455.4
- C-H: C=C[CH]N(C)C(=O)Cc1ccccc1 + [H] | 336.2
- C-H: [CH2]N(CC=C)C(=O)Cc1ccccc1 + [H] | 390.3
- C-H: C=CCN(C)C(=O)[CH]c1ccccc1 + [H] | 361.6
- C-H: C=CCN(C)C(=O)Cc1[c]cccc1 + [H] | 470.5
- C-H: C=CCN(C)C(=O)Cc1c[c]ccc1 + [H] | 470.7
- C-H: C=CCN(C)C(=O)Cc1cc[c]cc1 + [H] | 472.3

C=CCN(C)C(C)=O

- C-C: [CH]=C + [CH2]N(C)C(C)=O | 387.1
- C-N: [CH2]C=C + C[N]C(C)=O | 315.1
- C-N: C=CC[N]C(C)=O + [CH3] | 375.4
- C-N: C=CC[N]C + C[C]=O | 381.6
- C-C: C=CCN(C)[C]=O + [CH3] | 361.6
- C-H: [CH]=CCN(C)C(C)=O + [H] | 466.1
- C-H: C=[C]CN(C)C(C)=O + [H] | 454.9
- C-H: C=C[CH]N(C)C(C)=O + [H] | 344.8
- C-H: [CH2]N(CC=C)C(C)=O + [H] | 389.7
- C-H: [CH2]C(=O)N(C)CC=C + [H] | 413.5

CC#CCC(=O)N(C)C

- C-C: [CH3] + [C]#CCC(=O)N(C)C | 526.4
- C-C: [C]#CC + [CH2]C(=O)N(C)C | 503.3
- C-C: [CH2]C#CC + CN(C)[C]=O | 303.6
- C-N: CC#CC[C]=O + C[N]C | 381.2
- C-N: CC#CCC(=O)[N]C + [CH3] | 370.8
- C-H: [CH2]C#CCC(=O)N(C)C + [H] | 380.6
- C-H: CC#C[CH]C(=O)N(C)C + [H] | 363.1
- C-H: [CH2]N(C)C(=O)CC#CC + [H] | 391.4

CC#CCC(=O)N(C)CC1CCC1

- C-C: [CH3] + [C]#CCC(=O)N(C)CC1CCC1 | 526.9
- C-C: [C]#CC + [CH2]C(=O)N(C)CC1CCC1 | 503.9
- C-C: [CH2]C#CC + CN([C]=O)CC1CCC1 | 305.7
- C-N: CC#CC[C]=O + C[N]CC1CCC1 | 383.1
- C-N: CC#CCC(=O)[N]CC1CCC1 + [CH3] | 369.6
- C-N: CC#CCC(=O)[N]C + [CH2]C1CCC1 | 374.7
- C-C: [CH2]N(C)C(=O)CC#CC + [CH]1CCC1 | 353.4
- C-H: [CH2]C#CCC(=O)N(C)CC1CCC1 + [H] | 380.2
- C-H: CC#C[CH]C(=O)N(C)CC1CCC1 + [H] | 362.5
- C-H: [CH2]N(CC1CCC1)C(=O)CC#CC + [H] | 386.4
- C-H: CC#CCC(=O)N(C)[CH]C1CCC1 + [H] | 390.0
- C-H: CC#CCC(=O)N(C)C[C]1CCC1 + [H] | 412.0
- C-H: CC#CCC(=O)N(C)CC1[CH]CC1 + [H] | 420.6
- C-H: CC#CCC(=O)N(C)CC1C[CH]C1 + [H] | 419.5